## Bond dissociation enthalpies, computed (isolated molecules, 298.15 K, machine-learned potential, ±0.6 kcal/mol)

### FC(F)(F)COCC1CCC1

bond: radicals formed | bond dissociation enthalpy (kcal/mol)
C-F: [F] + F[C](F)COCC1CCC1 | 127.3
C-C: F[C](F)F + [CH2]OCC1CCC1 | 94.9
C-O: [CH2]C(F)(F)F + [O]CC1CCC1 | 85.1
C-O: [O]CC(F)(F)F + [CH2]C1CCC1 | 86.2
C-C: [CH2]OCC(F)(F)F + [CH]1CCC1 | 89.1
C-H: FC(F)(F)[CH]OCC1CCC1 + [H] | 95.7
C-H: FC(F)(F)CO[CH]C1CCC1 + [H] | 95.0
C-H: FC(F)(F)COC[C]1CCC1 + [H] | 99.5
C-H: FC(F)(F)COCC1[CH]CC1 + [H] | 100.5
C-H: FC(F)(F)COCC1C[CH]C1 + [H] | 100.0

### FC(F)(F)COCCc1ccccc1

C-F: [F] + F[C](F)COCCc1ccccc1 | 127.2
C-C: F[C](F)F + [CH2]OCCc1ccccc1 | 94.7
C-O: [CH2]C(F)(F)F + [O]CCc1ccccc1 | 85.4
C-O: [O]CC(F)(F)F + [CH2]Cc1ccccc1 | 87.6
C-C: [CH2]OCC(F)(F)F + [CH2]c1ccccc1 | 76.2
C-C: [CH2]COCC(F)(F)F + [c]1ccccc1 | 103.9
C-H: FC(F)(F)[CH]OCCc1ccccc1 + [H] | 95.5
C-H: FC(F)(F)CO[CH]Cc1ccccc1 + [H] | 96.5
C-H: FC(F)(F)COC[CH]c1ccccc1 + [H] | 89.2
C-H: FC(F)(F)COCCc1[c]cccc1 + [H] | 112.6
C-H: FC(F)(F)COCCc1c[c]ccc1 + [H] | 112.7
C-H: FC(F)(F)COCCc1cc[c]cc1 + [H] | 113.0

### FC(F)(F)COCCl

C-F: [F] + F[C](F)COCCl | 126.7
C-C: F[C](F)F + [CH2]OCCl | 95.3
C-O: [CH2]C(F)(F)F + [O]CCl | 84.4
C-O: [O]CC(F)(F)F + [CH2]Cl | 86.2
C-Cl: [CH2]OCC(F)(F)F + [Cl] | 83.5
C-H: FC(F)(F)[CH]OCCl + [H] | 98.4
C-H: FC(F)(F)CO[CH]Cl + [H] | 97.0

### FC(F)(F)OCOCC1CC1

C-F: [F] + F[C](F)OCOCC1CC1 | 128.0
C-O: F[C](F)F + [O]COCC1CC1 | 102.5
C-O: [O]C(F)(F)F + [CH2]OCC1CC1 | 100.2
C-O: [CH2]OC(F)(F)F + [O]CC1CC1 | 90.7
C-O: [O]COC(F)(F)F + [CH2]C1CC1 | 84.1
C-C: [CH2]OCOC(F)(F)F + [CH]1CC1 | 98.3
C-H: FC(F)(F)O[CH]OCC1CC1 + [H] | 98.9
C-H: FC(F)(F)OCO[CH]C1CC1 + [H] | 96.0
C-H: FC(F)(F)OCOC[C]1CC1 + [H] | 107.9
C-H: FC(F)(F)OCOCC1[CH]C1 + [H] | 109.3

### FC(F)(F)OCOCc1ccc(C(F)(F)F)cc1

C-F: [F] + F[C](F)OCOCc1ccc(C(F)(F)F)cc1 | 127.3
C-O: F[C](F)F + [O]COCc1ccc(C(F)(F)F)cc1 | 101.5
C-O: [O]C(F)(F)F + [CH2]OCc1ccc(C(F)(F)F)cc1 | 99.6
C-O: [CH2]OC(F)(F)F + [O]Cc1ccc(C(F)(F)F)cc1 | 90.2
C-O: [O]COC(F)(F)F + [CH2]c1ccc(C(F)(F)F)cc1 | 72.6
C-C: [CH2]OCOC(F)(F)F + FC(F)(F)c1cc[c]cc1 | 101.0
C-C: FC(F)(F)OCOCc1cc[c]cc1 + F[C](F)F | 109.8
C-F: F[C](F)c1ccc(COCOC(F)(F)F)cc1 + [F] | 118.3
C-H: FC(F)(F)O[CH]OCc1ccc(C(F)(F)F)cc1 + [H] | 98.6
C-H: FC(F)(F)OCO[CH]c1ccc(C(F)(F)F)cc1 + [H] | 84.6
C-H: FC(F)(F)OCOCc1[c]cc(C(F)(F)F)cc1 + [H] | 113.3
C-H: FC(F)(F)OCOCc1c[c]c(C(F)(F)F)cc1 + [H] | 114.3

### FC(F)(F)c1ccc(COCC2CCC2)cc1

C-F: [F] + F[C](F)c1ccc(COCC2CCC2)cc1 | 119.4
C-C: F[C](F)F + [c]1ccc(COCC2CCC2)cc1 | 110.9
C-C: FC(F)(F)c1cc[c]cc1 + [CH2]OCC1CCC1 | 100.0
C-O: [CH2]c1ccc(C(F)(F)F)cc1 + [O]CC1CCC1 | 72.8
C-O: [O]Cc1ccc(C(F)(F)F)cc1 + [CH2]C1CCC1 | 85.7
C-C: [CH2]OCc1ccc(C(F)(F)F)cc1 + [CH]1CCC1 | 88.6
C-H: FC(F)(F)c1[c]cc(COCC2CCC2)cc1 + [H] | 114.0
C-H: FC(F)(F)c1c[c]c(COCC2CCC2)cc1 + [H] | 113.2
C-H: FC(F)(F)c1ccc([CH]OCC2CCC2)cc1 + [H] | 82.8
C-H: FC(F)(F)c1ccc(CO[CH]C2CCC2)cc1 + [H] | 94.4
C-H: FC(F)(F)c1ccc(COC[C]2CCC2)cc1 + [H] | 99.5
C-H: FC(F)(F)c1ccc(COCC2[CH]CC2)cc1 + [H] | 100.6
C-H: FC(F)(F)c1ccc(COCC2C[CH]C2)cc1 + [H] | 99.9

### FC(F)(F)c1ccc(COCCl)cc1

C-F: [F] + F[C](F)c1ccc(COCCl)cc1 | 118.8
C-C: F[C](F)F + ClCOCc1cc[c]cc1 | 110.2
C-C: FC(F)(F)c1cc[c]cc1 + [CH2]OCCl | 101.5
C-O: [CH2]c1ccc(C(F)(F)F)cc1 + [O]CCl | 73.2
C-O: [O]Cc1ccc(C(F)(F)F)cc1 + [CH2]Cl | 86.6
C-Cl: [CH2]OCc1ccc(C(F)(F)F)cc1 + [Cl] | 84.0
C-H: FC(F)(F)c1[c]cc(COCCl)cc1 + [H] | 114.2
C-H: FC(F)(F)c1c[c]c(COCCl)cc1 + [H] | 113.8
C-H: FC(F)(F)c1ccc([CH]OCCl)cc1 + [H] | 85.1
C-H: FC(F)(F)c1ccc(CO[CH]Cl)cc1 + [H] | 97.5

### FC(F)COCCl

C-F: [F] + F[CH]COCCl | 120.1
C-C: F[CH]F + [CH2]OCCl | 91.7
C-O: [CH2]C(F)F + [O]CCl | 85.4
C-O: [O]CC(F)F + [CH2]Cl | 86.5
C-Cl: [CH2]OCC(F)F + [Cl] | 83.5
C-H: F[C](F)COCCl + [H] | 102.2
C-H: FC(F)[CH]OCCl + [H] | 98.2
C-H: FC(F)CO[CH]Cl + [H] | 96.9